Distorted molecules: calculated positions (Å) and forces (kJ/mol/Å, ±0.9); atoms in the order of the SMILES, hydrogens last

C=C[C@](N)(C#N)C[C@@H]1CO1:

Energy above the relaxed shape: 26.9 kJ/mol

Positions:
C1 -1.668 1.191 2.215
C2 -0.533 1.435 1.476
C3 0.142 0.237 0.757
N4 -0.380 -1.059 1.150
C5 1.596 0.372 1.049
N6 2.730 0.457 1.265
C7 -0.061 0.414 -0.760
C8 0.806 -0.487 -1.589
C9 0.300 -1.124 -2.802
O10 0.448 -1.879 -1.595
H11 -2.115 0.215 2.333
H12 -2.139 2.037 2.693
H13 -0.127 2.338 1.365
H14 -0.046 -1.781 0.525
H15 -0.097 -1.289 2.094
H16 0.151 1.450 -1.028
H17 -1.114 0.212 -0.958
H18 1.876 -0.324 -1.511
H19 -0.724 -0.945 -3.100
H20 0.989 -1.393 -3.591

Forces:
C1 174.3 116.0 -99.2
C2 -342.8 -544.1 134.9
C3 21.5 86.8 2.3
N4 -11.6 30.2 18.5
C5 0.1 -11.2 -7.2
N6 4.0 2.6 2.4
C7 3.4 -4.3 0.5
C8 -0.8 -3.1 -4.6
C9 2.4 0.3 3.6
O10 -0.1 0.6 -0.9
H11 19.0 -0.6 -13.7
H12 -12.9 -3.9 8.3
H13 146.0 325.7 -38.8
H14 1.0 4.2 -3.9
H15 -0.2 -0.3 -0.2
H16 0.1 -0.1 -1.0
H17 -1.5 0.6 -0.5
H18 0.1 1.0 0.2
H19 -1.9 0.1 -0.5
H20 0.0 -0.3 -0.3

FC(F)[C@H]1O[C@H]1C(F)(F)F:

Energy above the relaxed shape: 99.8 kJ/mol

Positions:
F1 -1.354 -2.288 -1.065
C2 -0.375 -1.419 -0.751
F3 0.325 -1.176 -1.992
C4 -1.030 -0.038 -0.335
O5 -1.143 -0.023 1.153
C6 -0.242 0.887 0.354
C7 1.142 0.950 0.694
F8 1.617 -0.304 0.907
F9 1.340 1.564 1.964
F10 1.864 1.509 -0.212
H11 0.286 -1.810 -0.081
H12 -1.886 0.266 -0.893
H13 -0.671 1.938 0.398

Forces:
F1 21.8 9.0 32.0
C2 -201.8 286.7 -395.5
F3 -82.8 -31.9 187.8
C4 77.5 -410.6 35.7
O5 107.3 120.2 -221.1
C6 -341.1 345.4 223.1
C7 212.2 -207.6 367.0
F8 18.5 36.6 -28.8
F9 -49.9 -39.8 -258.1
F10 68.1 100.5 -56.5
H11 153.3 -95.1 167.3
H12 -38.9 8.3 -27.7
H13 55.6 -121.5 -25.3